## Deprotonation enthalpies of O=CNc1nnc(Br)[nH]1, calculated (gas phase, 298.15 K, machine-learned potential, ±0.5 kcal/mol)

ion formed	atom	deprotonation enthalpy (kcal/mol)
O=CNc1nnc(Br)[n-]1	N	320.7
O=C[N-]c1nnc(Br)[nH]1	N	328.7